## Geometry, calculated (gas phase, Å, at the energy minimum)

43
C15H23N3O2
H 0.16 0.92 2.89
O -0.64 1.13 -1.02
C 0.39 -3.10 1.45
C 0.10 0.05 -3.08
H 0.12 3.51 1.85
N 3.10 -0.68 1.57
C -0.66 -1.86 3.18
C -0.84 0.70 -2.29
N -0.21 -1.82 1.80
H 4.93 -0.70 1.90
C -0.27 -0.32 -4.37
H 1.98 -0.91 3.26
H 0.15 -2.05 3.90
H 0.04 -1.16 -0.54
N -2.45 0.62 -4.06
H 1.79 -0.96 -0.40
C 0.83 -0.58 -0.07
H 1.08 -0.19 -2.70
H -1.39 -2.66 3.28
H -2.78 2.65 -1.67
H -1.14 -0.92 3.45
H 1.26 -3.36 2.07
H -3.34 1.11 -1.07
H -1.03 2.96 0.62
O 4.17 -0.78 2.47
H 0.51 3.67 0.13
C 0.01 0.66 1.85
C 0.66 -0.69 1.46
H 1.72 1.75 1.17
C 1.99 -0.78 2.18
H 0.43 -0.83 -5.02
C -2.12 0.97 -2.82
H 0.71 -3.09 0.41
H -1.06 0.59 1.65
H -4.05 1.78 -2.56
C 0.66 1.65 0.89
H -1.86 -0.28 -5.82
C -1.54 -0.01 -4.82
C -3.14 1.67 -1.98
H 1.41 1.28 -1.12
C 0.03 3.03 0.87
C 0.65 0.91 -0.44
H -0.36 -3.88 1.57

Structure: Cc1ncccc1O[C@@H]1C[C@](/C=N/O)(N(C)C)C[C@@H]1C

43
C15H23N3O2
C 0.54 -2.13 -3.11
N 0.34 -2.02 -4.42
H 1.84 0.23 3.21
H -1.67 0.67 -4.44
O -3.06 3.11 0.69
H -1.31 0.50 -1.98
C 1.42 -3.24 -2.61
H 0.89 -1.47 1.59
H 2.71 0.90 1.82
H -0.71 -3.28 0.99
C -1.05 -0.11 -4.03
H 2.27 -2.85 -2.06
H -3.46 3.15 -0.18
N -1.95 2.29 0.48
C -0.04 -1.24 -2.19
C 1.36 3.17 1.71
C -0.18 -1.24 1.47
C -1.29 2.14 1.56
H -0.86 -2.88 2.70
H 2.04 3.71 2.36
H -0.58 -0.98 -5.94
O 0.25 -1.48 -0.88
C -1.00 -2.50 1.69
C -0.56 -0.07 2.37
H 1.88 2.97 0.76
H 0.09 1.44 -0.56
N 0.94 1.95 2.39
H 0.50 3.80 1.51
H -0.14 -0.13 3.37
C -0.34 -0.62 0.09
H -2.06 -2.29 1.56
C -0.85 -0.21 -2.65
C -0.10 1.23 1.63
H -1.41 -0.51 -0.13
H 2.74 1.73 3.38
H 0.87 -3.89 -1.93
C 0.34 0.73 0.23
C -0.44 -1.03 -4.87
H 1.41 0.56 0.21
H -1.64 -0.05 2.49
H -1.61 2.62 2.48
H 1.77 -3.82 -3.47
C 2.11 1.15 2.70

Structure: Cc1ncccc1O[C@@H]1C[C@](/C=N/O)(N(C)C)C[C@H]1C

21
C6H7F3O4S
H 1.23 -0.07 2.29
F 1.69 -1.38 -4.41
F 3.24 -0.05 -3.70
S 0.53 -1.78 -0.19
H -0.48 1.11 3.63
C 0.55 -1.34 -1.91
H -3.69 1.80 2.42
C 0.18 -0.14 2.00
O 1.87 -0.87 -2.25
O -2.77 1.97 2.64
C -0.60 1.03 2.55
H -0.26 1.97 2.12
H 0.32 -2.23 -2.49
H -0.18 -0.55 -2.08
F 1.19 0.61 -3.78
O -2.59 -0.08 1.75
C -2.07 0.89 2.26
O -0.08 0.79 -0.20
H -0.20 -1.09 2.38
C 1.99 -0.43 -3.51
C 0.15 -0.17 0.49

Structure: O=C(O)CCC(=O)SCOC(F)(F)F

17
C5H7NO4
O 1.01 -3.05 1.41
N 0.04 -0.03 0.13
O -1.42 -3.73 0.63
H 1.73 3.22 -1.28
C 0.36 -2.18 0.89
C -0.11 2.21 -0.58
H 0.17 3.82 -2.06
C -1.05 -2.41 0.40
H -0.67 -4.16 1.06
O 0.09 3.49 0.04
H -1.09 -2.17 -0.67
H -1.72 -1.71 0.91
H -1.12 2.00 -0.90
C 0.65 3.27 -1.26
O 0.91 -0.95 0.76
C 0.61 1.11 0.06
H 1.61 1.28 0.46

Structure: O=C(CO)O/N=C/[C@@H]1CO1

17
C5H7NO4
N 0.30 0.70 0.15
H -3.09 1.46 -1.47
H 2.65 0.33 -0.75
H -1.01 2.19 0.04
C 1.58 -1.21 0.26
O 1.72 -2.40 0.34
C 2.75 -0.25 0.16
H 3.71 -1.90 0.26
C -2.14 0.31 0.16
O -3.29 1.05 0.60
H 2.69 0.45 1.00
O 0.32 -0.71 0.24
O 3.95 -0.97 0.17
H -3.93 -0.13 -1.05
C -0.91 1.12 0.11
C -3.23 0.65 -0.76
H -2.07 -0.70 0.54

Structure: O=C(CO)O/N=C\[C@@H]1CO1